**Computed reaction enthalpies from bond strengths (isolated molecules, 298.15 K, bond dissociation enthalpies in kJ/mol, ±2 kJ/mol)**

O=[N+]([O-])CC(F)CCF + N (ammonia) → N[N+](=O)[O-] + CC(F)CCF; broken N-C in O=[N+]([O-])CC(F)CCF 251.4, N-H in N (ammonia) 448.6; formed N-N in N[N+](=O)[O-] 215.4, C-H in CC(F)CCF 431.9; ΔH 700.0 - 647.3 = 52.7 kJ/mol

COc1ccc(CO)s1 + Cl (hydrogen chloride) → OCc1ccc(OCCl)s1 + [H][H] (hydrogen); broken C-H in COc1ccc(CO)s1 415.1, Cl-H in Cl (hydrogen chloride) 431.1; formed C-Cl in OCc1ccc(OCCl)s1 348.6, H-H in [H][H] (hydrogen) 435.4; ΔH 846.2 - 784.0 = 62.2 kJ/mol

N#CCNCC1CC1 + OO (hydrogen peroxide) → N#CCNCO + OC1CC1 (hydroxycyclopropane); broken C-C in N#CCNCC1CC1 392.5, O-O in OO (hydrogen peroxide) 209.5; formed C-O in N#CCNCO 388.3, C-O in OC1CC1 (hydroxycyclopropane) 429.6; ΔH 602.0 - 817.9 = -215.9 kJ/mol

O=[N+]([O-])CF + OO (hydrogen peroxide) → O=[N+]([O-])C(O)F + O (water); broken C-H in O=[N+]([O-])CF 413.5, O-O in OO (hydrogen peroxide) 209.5; formed C-O in O=[N+]([O-])C(O)F 439.2, H-O in O (water) 496.4; ΔH 623.0 - 935.6 = -312.6 kJ/mol

CS(=O)(=O)CC=CCF + ClCl (chlorine) → FCC=CCl + CS(=O)(=O)CCl; broken C-C in CS(=O)(=O)CC=CCF 439.6, Cl-Cl in ClCl (chlorine) 242.0; formed C-Cl in FCC=CCl 396.8, C-Cl in CS(=O)(=O)CCl 344.8; ΔH 681.6 - 741.6 = -60.0 kJ/mol